Bonds broken and formed, computed (gas phase, 298.15 K, bond dissociation enthalpies in kJ/mol, machine-learned potential, ±3 kJ/mol)

NCC1COC(C(=O)OO)C1 + ClCl -> Cl + NCC1COC(Cl)(C(=O)OO)C1; broken H-C in NCC1COC(C(=O)OO)C1 350.2, Cl-Cl in ClCl 242.0; formed H-Cl in Cl 431.1, C-Cl in NCC1COC(Cl)(C(=O)OO)C1 286.3; ΔH 592.2 - 717.4 = -125.2 kJ/mol

COC(=O)C(NC(=O)c1ccccc1)N(C)C + OO -> CN(C)C(O)NC(=O)c1ccccc1 + COC(=O)O; broken C-C in COC(=O)C(NC(=O)c1ccccc1)N(C)C 356.2, O-O in OO 209.5; formed C-O in CN(C)C(O)NC(=O)c1ccccc1 404.2, C-O in COC(=O)O 468.3; ΔH 565.7 - 872.5 = -306.8 kJ/mol